## Bond lengths and angles, computed (isolated molecules, atoms numbered as in the SMILES, hydrogens last)

### c1cc(OCCCC[C@H]2C[C@H]3CCC[C@]34CC[C@@H]4C2)ncn1

bond	length (Å)
C1:C2	1.374
C2:C3	1.401
C3-O4	1.334
O4-C5	1.438
C5-C6	1.509
C6-C7	1.522
C7-C8	1.523
C8-C9	1.526
C9-C10	1.525
C10-C11	1.525
C11-C12	1.550
C12-C13	1.537
C13-C14	1.527
C14-C15	1.519
C15-C16	1.550
C16-C17	1.544
C17-C18	1.546
C18-C19	1.519
C3:N20	1.322
N20:C21	1.341
C21:N22	1.322
N22:C1	1.346
C19-C9	1.528
C15-C11	1.543
C18-C15	1.549
C1-H23	1.082
C2-H24	1.078
C5-H25	1.090
C5-H26	1.089
C6-H27	1.093
C6-H28	1.093
C7-H29	1.095
C7-H30	1.090
C8-H31	1.096
C8-H32	1.095
C9-H33	1.098
C10-H34	1.097
C10-H35	1.094
C11-H36	1.094
C12-H37	1.089
C12-H38	1.092
C13-H39	1.089
C13-H40	1.092
C14-H41	1.091
C14-H42	1.095
C16-H43	1.090
C16-H44	1.091
C17-H45	1.090
C17-H46	1.088
C18-H47	1.093
C19-H48	1.093
C19-H49	1.096
C21-H50	1.082

angle	value (degrees)
C2-C1-N22	123.0
C1-C2-C3	116.1
C2-C3-O4	117.5
C2-C3-N20	122.4
O4-C3-N20	120.1
C3-O4-C5	116.9
O4-C5-C6	107.1
C5-C6-C7	113.4
C6-C7-C8	112.1
C7-C8-C9	114.6
C8-C9-C10	110.9
C8-C9-C19	112.1
C10-C9-C19	109.0
C9-C10-C11	112.5

### C=Cc1cc[nH]n1

bond	length (Å)
C1=C2	1.335
C2-C3	1.456
C3:C4	1.416
C4:C5	1.372
C5:N6	1.353
N6:N7	1.341
N7:C3	1.335
C1-H8	1.081
C1-H9	1.079
C2-H10	1.082
C4-H11	1.075
C5-H12	1.075
N6-H13	1.002

angle	value (degrees)
C1-C2-C3	124.7
C2-C3-C4	129.8
C2-C3-N7	119.2
C4-C3-N7	111.0
C3-C4-C5	104.8
C4-C5-N6	106.4
C5-N6-N7	113.1
N6-N7-C3	104.7

### C=C(/C=C/NC(C)=O)CC#N

bond	length (Å)
C1=C2	1.340
C2-C3	1.456
C3=C4	1.341
C4-N5	1.388
N5-C6	1.375
C6-C7	1.506
C6=O8	1.213
C2-C9	1.512
C9-C10	1.460
C10#N11	1.156
C1-H12	1.080
C1-H13	1.081
C3-H14	1.085
C4-H15	1.080
N5-H16	1.004
C7-H17	1.086
C7-H18	1.089
C7-H19	1.088
C9-H20	1.092
C9-H21	1.092

angle	value (degrees)
C1-C2-C3	121.0
C1-C2-C9	122.3
C3-C2-C9	116.6
C2-C3-C4	124.5
C3-C4-N5	123.6
C4-N5-C6	122.0
N5-C6-C7	115.2
N5-C6-O8	122.0
C7-C6-O8	122.9
C2-C9-C10	113.5
C9-C10-N11	179.5

### NCCCO[C@H]1S[C@H](COC(F)(F)F)CNC[C@H]1CBr

bond	length (Å)
N1-C2	1.464
C2-C3	1.520
C3-C4	1.510
C4-O5	1.422
O5-C6	1.397
C6-S7	1.845
S7-C8	1.816
C8-C9	1.516
C9-O10	1.444
O10-C11	1.336
C11-F12	1.339
C11-F13	1.321
C11-F14	1.339
C8-C15	1.526
C15-N16	1.458
N16-C17	1.465
C17-C18	1.534
C18-C19	1.515
C19-Br20	1.951
C18-C6	1.525
N1-H21	1.011
N1-H22	1.011
C2-H23	1.089
C2-H24	1.097
C3-H25	1.091
C3-H26	1.090
C4-H27	1.095
C4-H28	1.096
C6-H29	1.090
C8-H30	1.092
C9-H31	1.089
C9-H32	1.088
C15-H33	1.091
C15-H34	1.096
N16-H35	1.007
C17-H36	1.088
C17-H37	1.096
C18-H38	1.094
C19-H39	1.082
C19-H40	1.087

angle	value (degrees)
N1-C2-C3	111.1
C2-C3-C4	112.0
C3-C4-O5	108.3
C4-O5-C6	113.4
O5-C6-S7	109.2
O5-C6-C18	108.7
S7-C6-C18	113.1
C6-S7-C8	101.6
S7-C8-C9	111.0
S7-C8-C15	113.6
C9-C8-C15	112.5
C8-C9-O10	106.4
C9-O10-C11	114.8
O10-C11-F12	112.6

### NCCCO[C@H]1S[C@H](COC(F)(F)F)CNC[C@@H]1CBr

bond	length (Å)
N1-C2	1.462
C2-C3	1.518
C3-C4	1.511
C4-O5	1.427
O5-C6	1.397
C6-S7	1.834
S7-C8	1.811
C8-C9	1.518
C9-O10	1.439
O10-C11	1.334
C11-F12	1.320
C11-F13	1.343
C11-F14	1.339
C8-C15	1.528
C15-N16	1.448
N16-C17	1.458
C17-C18	1.534
C18-C19	1.516
C19-Br20	1.949
C18-C6	1.530
N1-H21	1.012
N1-H22	1.011
C2-H23	1.090
C2-H24	1.095
C3-H25	1.091
C3-H26	1.093
C4-H27	1.094
C4-H28	1.095
C6-H29	1.098
C8-H30	1.090
C9-H31	1.090
C9-H32	1.088
C15-H33	1.093
C15-H34	1.101
N16-H35	1.008
C17-H36	1.094
C17-H37	1.089
C18-H38	1.094
C19-H39	1.084
C19-H40	1.086

angle	value (degrees)
N1-C2-C3	109.8
C2-C3-C4	113.0
C3-C4-O5	108.2
C4-O5-C6	114.4
O5-C6-S7	113.0
O5-C6-C18	107.0
S7-C6-C18	114.8
C6-S7-C8	99.0
S7-C8-C9	109.0
S7-C8-C15	114.6
C9-C8-C15	108.8
C8-C9-O10	111.1
C9-O10-C11	114.8
O10-C11-F12	108.6